Bonds broken and formed (calculated, isolated molecules, 298.15 K, bond dissociation enthalpies in kJ/mol, from a machine-learned potential, ±2 kJ/mol):

CN(C)CN(C)C=CC1CO1 + Cl (hydrogen chloride) → CN(C=CC1CO1)CCl + CNC (dimethylamine): ΔH 12.5 kJ/mol
  broken: C-N in CN(C)CN(C)C=CC1CO1 307.4, Cl-H in Cl (hydrogen chloride) 431.1
  formed: C-Cl in CN(C=CC1CO1)CCl 333.4, N-H in CNC (dimethylamine) 392.6